# Conformers (calculated, gas phase, atoms numbered as in the SMILES, hydrogens last, machine-learned potential, ±0.1 kcal/mol)

## S/C=C\CCc1ccccc1

conformer,shape,energy above the lowest (kcal/mol)
1,H12-S1-C2-C3 -24°; C2-C3-C4-C5 100°; C3-C4-C5-C6 -70°; C4-C5-C6-C7 -84°,0.00
2,H12-S1-C2-C3 -153°; C2-C3-C4-C5 -100°; C3-C4-C5-C6 68°; C4-C5-C6-C7 83°,0.36
3,H12-S1-C2-C3 -175°; C2-C3-C4-C5 -98°; C3-C4-C5-C6 178°; C4-C5-C6-C7 90°,0.75
4,H12-S1-C2-C3 175°; C2-C3-C4-C5 105°; C3-C4-C5-C6 63°; C4-C5-C6-C7 76°,0.81

## SC/C=C\CCl

conformer,shape,energy above the lowest (kcal/mol)
1,H7-S1-C2-C3 61°; S1-C2-C3-C4 -107°; C3-C4-C5-Cl6 90°,0.00
2,H7-S1-C2-C3 -56°; S1-C2-C3-C4 111°; C3-C4-C5-Cl6 109°,0.30
3,H7-S1-C2-C3 166°; S1-C2-C3-C4 98°; C3-C4-C5-Cl6 105°,0.94
4,H7-S1-C2-C3 57°; S1-C2-C3-C4 100°; C3-C4-C5-Cl6 111°,1.11
5,H7-S1-C2-C3 -64°; S1-C2-C3-C4 -115°; C3-C4-C5-Cl6 111°,1.58